# Bond strengths of O=C(Cc1ccccc1)c1ccncn1 (computed, isolated molecules, 298.15 K, ±0.6 kcal/mol)

bond	radicals formed	bond dissociation enthalpy (kcal/mol)
C-H	O=C(Cc1ccccc1)c1[c]cncn1 + [H]	116.1
C-H	O=C(Cc1[c]cccc1)c1ccncn1 + [H]	113.2
C-H	O=C(Cc1cc[c]cc1)c1ccncn1 + [H]	112.9
C-H	O=C(Cc1c[c]ccc1)c1ccncn1 + [H]	112.6
C-H	O=C(Cc1ccccc1)c1ccn[c]n1 + [H]	109.1
C-H	O=C(Cc1ccccc1)c1c[c]ncn1 + [H]	107.2
C-C	[CH2]C(=O)c1ccncn1 + [c]1ccccc1	95.9
C-C	O=[C]Cc1ccccc1 + [c]1ccncn1	93.0
C-H	O=C([CH]c1ccccc1)c1ccncn1 + [H]	82.5
C-C	O=[C]c1ccncn1 + [CH2]c1ccccc1	76.6